# Enthalpies of isomers (calculated, isolated molecules, 298.15 K)

## C13H12N2O2 (±0.7 kcal/mol)

isomer	enthalpy above the lowest of these (kcal/mol)
O=C(O)Cc1nccc(Cc2ccccc2)n1	0.0
CC(=O)Oc1ccnc(Cc2ccccc2)n1	7.8
COc1ccc(-c2ncccc2C(N)=O)cc1	13.0
CCc1cccnc1-c1ccc([N+](=O)[O-])cc1	75.1
N#C[C@@H]1CCC=C[C@H]1c1ccc([N+](=O)[O-])cc1	86.9

## C11H14O3 (±0.2 kcal/mol)

isomer	enthalpy above the lowest of these (kcal/mol)
CC(=O)C[C@H]1C=C[C@H](OC(C)=O)C=C1	0.0
CC(=O)C[C@H]1C=C[C@@H](OC(C)=O)C=C1	0.1

## C10H15NOS (±0.6 kcal/mol)

isomer	enthalpy above the lowest of these (kcal/mol)
CC(=O)Nc1ccc(C(C)(C)C)s1	0.0
CC(=O)Nc1cscc1C(C)(C)C	0.6
CC(C)(C)c1ncc(/C=C/CO)s1	20.8
C#C[C@@]12CCC[C@@H]1CO[C@H](CN)S2	57.8

## C8H8F2N2O (±0.2 kcal/mol)

isomer	enthalpy above the lowest of these (kcal/mol)
O/N=C(\CC(F)F)c1ccncc1	0.0
O/N=C(/CC(F)F)c1ccncc1	3.1

## C14H11NO (±0.3 kcal/mol)

isomer	enthalpy above the lowest of these (kcal/mol)
O=C/C=C/c1cccc(-c2ccncc2)c1	0.0
O=C/C=C\c1cccc(-c2ccncc2)c1	3.7

## C11H21NO3 (±0.7 kcal/mol)

isomer	enthalpy above the lowest of these (kcal/mol)
CN[C@@H]1CCO[C@@H](C(=O)OC(C)C)CC1	0.0
CCO[C@@]1(CCO)CCC[C@@H]2NCO[C@@H]21	11.9
CCO[C@@H]1[C@@H](OC)N[C@@H]2CCC[C@]12OC	24.6